Bond dissociation enthalpy by substituent, calculated (isolated molecules, 298.15 K, ±0.03 eV):

substituent: molecule, product, bond dissociation enthalpy (eV)
2-furyl: O=C(Cc1ccco1)CC(O)CCl, O=[C]CC(O)CCl + [CH2]c1ccco1, 3.026
nitro: O=C(CC(O)CCl)C[N+](=O)[O-], O=[C]CC(O)CCl + [CH2][N+](=O)[O-], 3.510
trifluoromethoxy: O=C(COC(F)(F)F)CC(O)CCl, O=[C]CC(O)CCl + [CH2]OC(F)(F)F, 3.584
trifluoromethyl: O=C(CC(O)CCl)CC(F)(F)F, O=[C]CC(O)CCl + [CH2]C(F)(F)F, 3.664
H: CC(=O)CC(O)CCl, [CH3] + O=[C]CC(O)CCl, 3.752
benzyl: O=C(CCc1ccccc1)CC(O)CCl, O=[C]CC(O)CCl + [CH2]Cc1ccccc1, 3.763
trimethylsilyl: C[Si](C)(C)CC(=O)CC(O)CCl, [CH2][Si](C)(C)C + O=[C]CC(O)CCl, 3.804